# Enthalpies of isomers of C13H15ClF2 (computed, isolated molecules, 298.15 K, from a machine-learned potential, ±0.3 kcal/mol)

isomer: enthalpy above the lowest of these (kcal/mol)
- FC(F)[C@H]1CC[C@@H](c2ccc(Cl)cc2)CC1: 2.3
- FC(F)[C@H]1CC[C@H](c2ccc(Cl)cc2)CC1: 0.0